Calculated isomers (gas phase, 298.15 K, from a machine-learned potential, ±0.018 eV)

C9H17O2P

isomer	ΔH relative to the lowest isomer listed (eV)
CP(C)[C@@H]1CC[C@H](CC(=O)O)C1	0.000
CC(=O)O[C@@H]1CC[C@@H](P(C)C)C1	0.252
CC(C)CC(=O)C(=O)CP(C)C	0.801
CC(=O)C[C@@H](CC=O)CP(C)C	0.937
C=C[C@@H](OC(=O)CCC)P(C)C	1.029
CP(C)CC(=O)OCC1CCC1	1.187
CP(C)[C@@H](O)CC(=O)CC1CC1	1.768
C=C[C@@H](OC/C=C/OC)P(C)C	2.969

C11H12N4O2S

isomer	ΔH relative to the lowest isomer listed (eV)
O/N=C\COc1ccccc1SCn1ccnn1	0.000
O/N=C/COc1ccccc1SCn1ccnn1	0.048